**Calculated tautomers (gas phase, 298.15 K, ±0.016 eV)**

tautomer A: tautomer B; ΔH (A to B) (eV); ΔG (A to B) (eV)
- O=C(O)CC=NCCl: O=C(O)C=CNCCl; -0.256; -0.223
- O=C(O)CC=NCCl: OC(O)=CC=NCCl; 0.235; 0.288